One bond to hydrogen stretched or pressed, computed positions (Å) and forces (kcal/mol/Å, ±0.2). Atoms in the order of the SMILES, hydrogens last

| molecule | bond | relaxed length (Å) | length (Å) | force on H, away from its neighbour (kcal/mol/Å) | energy above the relaxed shape (kcal/mol) |
| --- | --- | --- | --- | --- | --- |
| CC(=O)O/C=C\C=C/C(C)C | C1–H13 | 1.088 | 1.197 | -61.8 | 3.7 |
| CC(=O)C[C@@H]1C[C@@H]1/C=C\N(C)C | C6–H20 | 1.082 | 1.189 | -62.9 | 3.7 |
| CC(=O)C[C@@H]1C[C@H]1/C=C\Cc1ccccc1 | C10–H29 | 1.092 | 1.201 | -59.7 | 3.6 |

**CC(=O)O/C=C\C=C/C(C)C**

C1: at (4.740, 1.034, -0.963); force (4.5, -54.0, -11.1)
C2: at (3.858, 1.223, 0.231); force (0.0, -2.7, -0.4)
O3: at (4.182, 1.708, 1.279); force (0.1, 0.2, -0.4)
O4: at (2.607, 0.756, -0.033); force (-0.2, 0.1, 0.1)
C5: at (1.673, 0.853, 0.978); force (-0.4, 0.2, 0.0)
C6: at (0.428, 0.407, 0.783); force (0.8, 0.2, -0.5)
C7: at (-0.043, -0.200, -0.448); force (-0.6, -0.2, -0.1)
C8: at (-1.290, -0.646, -0.676); force (0.8, 0.3, -0.1)
C9: at (-2.458, -0.620, 0.262); force (-0.1, -0.1, 0.2)
C10: at (-3.587, 0.221, -0.333); force (-0.1, 0.7, 0.1)
C11: at (-2.942, -2.043, 0.535); force (0.2, 0.1, -0.4)
H12: at (4.293, 1.516, -1.830); force (0.0, -2.1, -0.6)
H13: at (4.835, -0.134, -1.205); force (-5.0, 60.3, 12.6)
H14: at (5.718, 1.454, -0.759); force (0.6, -1.9, -0.2)
H15: at (2.031, 1.304, 1.889); force (0.0, 0.0, 0.1)
H16: at (-0.248, 0.521, 1.617); force (-0.2, 0.0, 0.4)
H17: at (0.687, -0.293, -1.241); force (-0.1, 0.0, 0.0)
H18: at (-1.498, -1.078, -1.650); force (0.0, 0.0, 0.1)
H19: at (-2.158, -0.170, 1.210); force (0.0, -0.1, -0.1)
H20: at (-4.449, 0.236, 0.333); force (0.0, -0.1, -0.1)
H21: at (-3.265, 1.248, -0.505); force (0.0, -0.4, 0.0)
H22: at (-3.907, -0.197, -1.289); force (-0.1, 0.0, -0.1)
H23: at (-2.154, -2.648, 0.981); force (0.0, -0.1, 0.2)
H24: at (-3.798, -2.037, 1.210); force (0.0, -0.1, -0.1)
H25: at (-3.250, -2.524, -0.395); force (0.0, 0.1, 0.3)

**CC(=O)C[C@@H]1C[C@@H]1/C=C\N(C)C**

C1: at (0.427, 2.478, 1.325); force (0.2, -0.2, 0.5)
C2: at (-0.562, 1.835, 0.389); force (0.0, -1.0, 0.9)
O3: at (-0.734, 2.241, -0.740); force (-0.2, 0.4, -0.9)
C4: at (-1.362, 0.685, 0.966); force (0.2, 1.2, -0.1)
C5: at (-2.043, -0.162, -0.070); force (-0.2, -0.6, 1.3)
C6: at (-2.715, -1.440, 0.342); force (6.9, -14.6, 55.1)
C7: at (-1.461, -1.495, -0.491); force (0.0, -0.9, 1.3)
C8: at (-0.222, -2.031, 0.129); force (0.7, -0.8, 0.6)
C9: at (1.002, -1.476, 0.119); force (-0.5, 0.3, -0.7)
N10: at (1.405, -0.288, -0.492); force (0.6, 0.4, 0.3)
C11: at (0.989, -0.067, -1.869); force (-0.2, -0.8, 0.2)
C12: at (2.813, 0.018, -0.309); force (-0.3, -0.4, -0.1)
H13: at (1.252, 1.784, 1.490); force (-0.4, 0.1, 0.0)
H14: at (-0.036, 2.675, 2.293); force (0.1, 0.0, -0.1)
H15: at (0.804, 3.402, 0.897); force (0.2, 0.3, -0.3)
H16: at (-2.102, 1.140, 1.636); force (-0.1, -0.4, -0.2)
H17: at (-0.711, 0.079, 1.597); force (0.1, -0.2, 0.2)
H18: at (-2.521, 0.404, -0.859); force (-0.3, -0.1, 0.5)
H19: at (-3.656, -1.701, -0.118); force (-0.4, -0.9, 1.9)
H20: at (-2.605, -1.760, 1.482); force (-6.2, 16.7, -60.3)
H21: at (-1.617, -1.747, -1.534); force (-0.4, -0.1, 0.3)
H22: at (-0.309, -2.962, 0.676); force (-0.3, 0.8, -0.5)
H23: at (1.782, -1.970, 0.688); force (0.3, -0.2, 0.4)
H24: at (1.252, 0.948, -2.155); force (0.1, 0.7, -0.2)
H25: at (-0.085, -0.167, -1.967); force (0.0, 0.0, 0.0)
H26: at (1.484, -0.772, -2.549); force (0.0, -0.1, -0.1)
H27: at (2.995, 1.052, -0.598); force (0.0, 0.1, 0.0)
H28: at (3.462, -0.628, -0.915); force (0.0, 0.1, 0.0)
H29: at (3.086, -0.099, 0.738); force (0.0, 0.0, 0.0)

**CC(=O)C[C@@H]1C[C@H]1/C=C\Cc1ccccc1**

C1: at (1.518, -2.671, -1.117); force (-0.2, -0.1, 0.4)
C2: at (1.732, -1.670, -0.013); force (0.3, 0.3, -0.1)
O3: at (2.523, -0.757, -0.121); force (0.0, -1.0, 0.1)
C4: at (0.919, -1.882, 1.247); force (0.0, -0.1, -0.7)
C5: at (0.792, -0.666, 2.118); force (0.0, -0.3, -0.1)
C6: at (-0.273, -0.656, 3.175); force (-0.7, -0.8, 0.5)
C7: at (-0.420, 0.221, 1.964); force (-0.2, 0.5, -0.2)
C8: at (-0.320, 1.696, 2.112); force (-0.5, 0.2, 0.3)
C9: at (0.138, 2.518, 1.162); force (1.7, -1.8, -1.0)
C10: at (0.681, 2.062, -0.164); force (38.9, -34.4, 9.3)
C11: at (-0.311, 1.394, -1.096); force (2.6, -0.7, 0.9)
C12: at (0.172, 0.587, -2.129); force (-1.1, -0.2, -0.5)
C13: at (-0.698, -0.019, -3.027); force (-0.5, 0.1, -0.4)
C14: at (-2.073, 0.171, -2.907); force (0.4, 0.0, 0.4)
C15: at (-2.563, 0.971, -1.882); force (1.0, -0.5, -0.6)
C16: at (-1.688, 1.578, -0.985); force (-0.2, 0.1, 0.3)
H17: at (1.490, -3.685, -0.720); force (0.0, 0.0, 0.0)
H18: at (2.298, -2.578, -1.865); force (0.3, 0.1, -0.3)
H19: at (0.548, -2.471, -1.577); force (-0.1, 0.0, 0.0)
H20: at (-0.068, -2.265, 0.973); force (0.0, 0.3, 0.0)
H21: at (1.413, -2.697, 1.788); force (0.0, -0.3, 0.3)
H22: at (1.720, -0.164, 2.351); force (0.3, 0.3, 0.2)
H23: at (-0.048, -0.165, 4.111); force (0.1, 0.1, 0.0)
H24: at (-0.911, -1.526, 3.258); force (0.5, 0.4, 0.0)
H25: at (-1.130, -0.117, 1.217); force (-0.1, 0.0, 0.0)
H26: at (-0.669, 2.125, 3.045); force (-0.1, -0.2, -0.2)
H27: at (0.139, 3.582, 1.365); force (0.4, 0.0, -0.1)
H28: at (1.115, 2.917, -0.687); force (1.4, -1.3, 0.5)
H29: at (1.580, 1.289, 0.025); force (-44.3, 38.9, -9.6)
H30: at (1.238, 0.430, -2.218); force (0.6, 0.0, 0.1)
H31: at (-0.305, -0.638, -3.822); force (0.0, 0.1, 0.2)
H32: at (-2.751, -0.301, -3.604); force (0.0, 0.0, 0.0)
H33: at (-3.627, 1.123, -1.777); force (-0.6, 0.3, 0.1)
H34: at (-2.079, 2.191, -0.184); force (0.0, 0.0, 0.1)